Relaxed molecules, computed positions (Å). Atoms in the order of the SMILES, hydrogens last

## C=CCN/C=C\N(C)C

Angles: C1–C2–C3 124°, C2–C3–N4 110°, C3–N4–C5 117°, N4–C5–C6 124°, C5–C6–N7 120°, C6–N7–C8 112°, C6–N7–C9 111°, C8–N7–C9 111°

23
C=CCN/C=C\N(C)C
C 1.97 -0.07 3.59
C 2.21 0.13 2.30
C 1.44 1.09 1.45
N 0.85 0.39 0.31
C 0.29 1.17 -0.69
C -0.75 0.79 -1.44
N -1.36 -0.48 -1.23
C -0.63 -1.55 -1.91
C -2.75 -0.47 -1.62
H 1.18 0.46 4.10
H 2.56 -0.76 4.18
H 3.00 -0.41 1.80
H 2.10 1.85 1.05
H 0.68 1.60 2.06
H 0.21 -0.35 0.59
H 0.78 2.12 -0.88
H -1.11 1.41 -2.25
H -0.67 -1.45 -3.01
H -1.07 -2.51 -1.64
H 0.41 -1.54 -1.60
H -2.88 -0.27 -2.70
H -3.28 0.29 -1.06
H -3.20 -1.44 -1.40

## C[Si](C)(C)C=C=CCc1ccccc1

Angles: C1–Si2–C3 110°, C1–Si2–C4 110°, C1–Si2–C5 109°, C3–Si2–C4 110°, C3–Si2–C5 108°, C4–Si2–C5 109°, Si2–C5–C6 121°, C5–C6–C7 177°, C6–C7–C8 123°, C7–C8–C9 113°, C8–C9–C10 121°, C8–C9–C14 120°, C10–C9–C14 119°, C9–C10–C11 121°, C10–C11–C12 120°, C11–C12–C13 120°, C12–C13–C14 120°, C9–C14–C13 121°

32
C[Si](C)(C)C=C=CCc1ccccc1
C 3.56 0.33 -1.73
Si 1.86 0.44 -0.96
C 1.85 1.73 0.38
C 0.58 0.84 -2.26
C 1.43 -1.21 -0.18
C 0.33 -1.85 -0.50
C -0.80 -2.43 -0.82
C -2.12 -2.11 -0.15
C -2.04 -0.92 0.76
C -1.54 -1.04 2.06
C -1.42 0.07 2.88
C -1.79 1.33 2.41
C -2.29 1.47 1.12
C -2.41 0.35 0.30
H 3.86 1.28 -2.16
H 3.58 -0.42 -2.52
H 4.31 0.05 -0.98
H 2.57 1.49 1.16
H 2.10 2.72 -0.02
H 0.86 1.79 0.85
H -0.40 0.97 -1.80
H 0.84 1.76 -2.78
H 0.51 0.04 -3.00
H 2.06 -1.62 0.60
H -0.80 -3.18 -1.60
H -2.87 -1.94 -0.92
H -2.45 -2.99 0.42
H -1.25 -2.02 2.42
H -1.04 -0.04 3.88
H -1.70 2.20 3.05
H -2.58 2.44 0.75
H -2.80 0.45 -0.70

## COC(=O)C[C@H](CN)CC=O

Angles: C1–O2–C3 114°, O2–C3–O4 124°, O2–C3–C5 111°, O4–C3–C5 125°, C3–C5–C6 111°, C5–C6–C7 109°, C5–C6–C9 112°, C7–C6–C9 111°, C6–C7–N8 111°, C6–C9–C10 115°, C9–C10–O11 124°

24
COC(=O)C[C@H](CN)CC=O
C 2.73 1.12 -1.96
O 2.05 1.13 -0.70
C 1.74 -0.09 -0.23
O 2.09 -1.12 -0.75
C 0.88 0.00 1.00
C -0.61 0.04 0.62
C -1.45 0.12 1.90
N -2.86 0.31 1.58
C -1.02 -1.15 -0.22
C -0.78 -1.00 -1.70
O -0.51 0.05 -2.24
H 2.09 0.67 -2.71
H 2.92 2.16 -2.19
H 3.66 0.56 -1.89
H 1.07 -0.89 1.60
H 1.14 0.89 1.57
H -0.79 0.95 0.04
H -1.03 0.91 2.54
H -1.35 -0.82 2.45
H -3.42 0.25 2.41
H -3.00 1.23 1.18
H -0.52 -2.07 0.10
H -2.10 -1.32 -0.11
H -0.91 -1.92 -2.29

## Cc1ccc(/C=C/C=C/C=C/S(C)(=O)=O)cc1

Angles: C1–C2–C3 121°, C1–C2–C17 121°, C3–C2–C17 118°, C2–C3–C4 121°, C3–C4–C5 121°, C4–C5–C6 119°, C4–C5–C16 118°, C6–C5–C16 124°, C5–C6–C7 127°, C6–C7–C8 123°, C7–C8–C9 124°, C8–C9–C10 123°, C9–C10–C11 124°, C10–C11–S12 120°, C11–S12–C13 104°, C11–S12–O14 108°, C11–S12–O15 108°, C13–S12–O14 108°, C13–S12–O15 108°, O14–S12–O15 121°, C5–C16–C17 121°, C2–C17–C16 121°

33
Cc1ccc(/C=C/C=C/C=C/S(C)(=O)=O)cc1
C 0.57 -5.84 3.61
C 0.39 -4.70 2.65
C 0.08 -4.93 1.31
C -0.11 -3.87 0.43
C 0.01 -2.54 0.86
C -0.20 -1.47 -0.10
C -0.12 -0.15 0.13
C -0.35 0.84 -0.90
C -0.29 2.17 -0.70
C -0.53 3.12 -1.75
C -0.48 4.45 -1.59
S -0.88 5.52 -2.92
C 0.66 6.28 -3.32
O -1.75 6.54 -2.42
O -1.27 4.71 -4.04
C 0.32 -2.32 2.21
C 0.51 -3.38 3.08
H 1.35 -5.63 4.34
H -0.35 -6.02 4.17
H 0.83 -6.76 3.09
H -0.01 -5.95 0.95
H -0.35 -4.07 -0.60
H -0.45 -1.79 -1.11
H 0.12 0.23 1.12
H -0.60 0.47 -1.89
H -0.04 2.56 0.29
H -0.78 2.74 -2.73
H -0.27 4.94 -0.65
H 1.03 6.80 -2.44
H 0.44 7.00 -4.11
H 1.36 5.53 -3.66
H 0.42 -1.31 2.58
H 0.76 -3.18 4.11

## CO/C=C/C=N/NC(C)=O

Angles: C1–O2–C3 116°, O2–C3–C4 128°, C3–C4–C5 120°, C4–C5–N6 121°, C5–N6–N7 116°, N6–N7–C8 122°, N7–C8–C9 116°, N7–C8–O10 119°, C9–C8–O10 124°

20
CO/C=C/C=N/NC(C)=O
C 0.31 -1.17 3.79
O 0.77 0.17 3.68
C 0.72 0.70 2.45
C 0.29 0.12 1.32
C 0.32 0.85 0.07
N -0.09 0.30 -1.02
N -0.03 1.07 -2.14
C -0.42 0.61 -3.37
C -0.94 -0.80 -3.42
O -0.34 1.34 -4.33
H 0.42 -1.44 4.84
H 0.91 -1.83 3.17
H -0.74 -1.24 3.50
H 1.09 1.72 2.45
H -0.08 -0.89 1.29
H 0.69 1.88 0.08
H 0.32 2.02 -2.09
H -1.22 -1.01 -4.44
H -1.80 -0.91 -2.76
H -0.18 -1.49 -3.07

## C[Si](C)(C)[C@H]1C(=O)NC(=O)[C@@H]1c1cccs1

Angles: C1–Si2–C3 111°, C1–Si2–C4 112°, C1–Si2–C5 107°, C3–Si2–C4 111°, C3–Si2–C5 107°, C4–Si2–C5 109°, Si2–C5–C6 110°, Si2–C5–C11 114°, C6–C5–C11 105°, C5–C6–O7 128°, C5–C6–N8 108°, O7–C6–N8 124°, C6–N8–C9 115°, N8–C9–O10 126°, N8–C9–C11 107°, O10–C9–C11 127°, C5–C11–C9 104°, C5–C11–C12 115°, C9–C11–C12 111°, C11–C12–C13 127°, C11–C12–S16 122°, C13–C12–S16 111°, C12–C13–C14 113°, C13–C14–C15 113°, C14–C15–S16 112°, C12–S16–C15 92°

31
C[Si](C)(C)[C@H]1C(=O)NC(=O)[C@@H]1c1cccs1
C -0.01 -2.96 0.32
Si -0.15 -1.41 1.34
C -1.94 -0.90 1.53
C 0.67 -1.60 2.99
C 0.72 -0.02 0.37
C 2.13 -0.43 0.02
O 3.04 -0.68 0.77
N 2.21 -0.52 -1.36
C 1.06 -0.15 -2.03
O 0.90 -0.18 -3.22
C 0.05 0.31 -0.98
C -0.32 1.75 -1.18
C -1.41 2.24 -1.86
C -1.42 3.66 -1.93
C -0.34 4.22 -1.32
S 0.69 3.03 -0.64
H -0.55 -3.78 0.79
H -0.41 -2.83 -0.69
H 1.04 -3.27 0.22
H -2.45 -0.81 0.57
H -2.02 0.06 2.04
H -2.48 -1.64 2.11
H 0.54 -0.70 3.60
H 1.74 -1.78 2.87
H 0.24 -2.44 3.54
H 0.77 0.85 1.03
H 3.04 -0.83 -1.83
H -0.86 -0.28 -1.15
H -2.16 1.60 -2.29
H -2.19 4.23 -2.42
H -0.10 5.26 -1.21

## CC#C/C=C/C=N\C(C)C

Angles: C1–C2–C3 180°, C2–C3–C4 179°, C3–C4–C5 124°, C4–C5–C6 120°, C5–C6–N7 129°, C6–N7–C8 120°, N7–C8–C9 109°, N7–C8–C10 109°, C9–C8–C10 111°

23
CC#C/C=C/C=N\C(C)C
C -1.79 4.83 0.90
C -0.85 3.78 0.53
C -0.07 2.91 0.22
C 0.86 1.90 -0.15
C 0.61 0.58 -0.07
C 1.62 -0.39 -0.50
N 1.55 -1.66 -0.51
C 0.34 -2.32 -0.03
C 0.72 -3.68 0.54
C -0.63 -2.47 -1.19
H -1.41 5.40 1.75
H -1.94 5.52 0.08
H -2.75 4.40 1.17
H 1.82 2.24 -0.53
H -0.34 0.24 0.30
H 2.54 0.05 -0.88
H -0.15 -1.74 0.77
H 1.20 -4.28 -0.23
H -0.16 -4.20 0.91
H 1.43 -3.56 1.36
H -1.52 -3.02 -0.88
H -0.94 -1.50 -1.57
H -0.15 -3.02 -2.00